Electron affinities of radicals (calculated, isolated molecules, 298.15 K, machine-learned potential, ±0.02 eV)

radical: anion; electron affinity (eV)
NCC1CCCCC1[O]: NCC1CCCCC1[O-]; 2.270
[NH]CC1CCCCC1S: [NH-]CC1CCCCC1S; 0.931
NCC1CCCCC1[S]: NCC1CCCCC1[S-]; 2.308